## Computed tautomers (isolated molecules, 298.15 K, ±0.7 kcal/mol)

| tautomer A | tautomer B | ΔH (A to B) (kcal/mol) | ΔG (A to B) (kcal/mol) |
| --- | --- | --- | --- |
| CCOC1CCCCC1C(=O)OC | CCOC1CCCCC1=C(O)OC | 25.8 | 26.3 |
| CCOC1Cc2cc(CNc3nnco3)cnc2CN1 | CCOC1Cc2cc(CN=c3[nH]nco3)cnc2CN1 | 7.4 | 6.9 |
| CCOC1Cc2nc(C)nnc2C1NC | C=C1N=C2CC(OCC)C(NC)C2=NN1 | 17.8 | 17.7 |
| CCOC1Cc2nc(C)nnc2C1NC | C=C1N=NC2=C(CC(OCC)C2NC)N1 | 28.5 | 28.3 |